# Bond lengths and angles of CC(=O)OCCOc1ccccc1 (computed, isolated molecules, atoms numbered as in the SMILES, hydrogens last)

bond	length (Å)
C1-C2	1.498
C2=O3	1.205
C2-O4	1.346
O4-C5	1.432
C5-C6	1.506
C6-O7	1.415
O7-C8	1.362
C8:C9	1.396
C9:C10	1.384
C10:C11	1.395
C11:C12	1.386
C12:C13	1.395
C13:C8	1.392
C1-H14	1.088
C1-H15	1.084
C1-H16	1.088
C5-H17	1.086
C5-H18	1.088
C6-H19	1.095
C6-H20	1.091
C9-H21	1.080
C10-H22	1.081
C11-H23	1.080
C12-H24	1.081
C13-H25	1.079

angle	value (degrees)
C1-C2-O3	125.6
C1-C2-O4	110.8
O3-C2-O4	123.5
C2-O4-C5	115.4
O4-C5-C6	112.0
C5-C6-O7	107.6
C6-O7-C8	117.1
O7-C8-C9	115.6
O7-C8-C13	124.3
C9-C8-C13	120.1
C8-C9-C10	119.9
C9-C10-C11	120.5
C10-C11-C12	119.2
C11-C12-C13	121.0